Computed enthalpies of homolysis (gas phase, 298.15 K, some bonds left out, ±2 kJ/mol)

CCC=C=COC(F)(F)F

bond,radicals formed,enthalpy of homolysis (kJ/mol)
C-F,CCC=C=CO[C](F)F + [F],533.8
C-H,[CH2]CC=C=COC(F)(F)F + [H],426.3
C-H,CCC=C=[C]OC(F)(F)F + [H],420.8
C-H,CC[C]=C=COC(F)(F)F + [H],362.5
C-H,C[CH]C=C=COC(F)(F)F + [H],357.9
C-O,[CH]=C=CCC + [O]C(F)(F)F,352.7
C-O,CCC=C=C[O] + F[C](F)F,331.9
C-C,[CH2]C + [CH]=C=COC(F)(F)F,329.5
C-C,[CH3] + [CH2]C=C=COC(F)(F)F,322.0

COc1ccc(C(C)O)cc1

bond,radicals formed,enthalpy of homolysis (kJ/mol)
C-H,COc1c[c]c(C(C)O)cc1 + [H],470.3
C-H,COc1[c]cc(C(C)O)cc1 + [H],470.2
O-H,COc1ccc(C(C)[O])cc1 + [H],445.9
C-H,[CH2]C(O)c1ccc(OC)cc1 + [H],431.2
C-O,C[O] + CC(O)c1cc[c]cc1,426.1
C-C,COc1cc[c]cc1 + C[CH]O,418.8
C-H,[CH2]Oc1ccc(C(C)O)cc1 + [H],408.3
C-H,COc1ccc([C](C)O)cc1 + [H],352.9
C-O,C[CH]c1ccc(OC)cc1 + [OH],349.8
C-C,COc1ccc([CH]O)cc1 + [CH3],319.1
C-O,[CH3] + CC(O)c1ccc([O])cc1,269.3

C=CCC(=O)NC

bond,radicals formed,enthalpy of homolysis (kJ/mol)
C-H,[CH]=CCC(=O)NC + [H],464.1
N-H,C=CCC(=O)[N]C + [H],450.5
C-H,C=[C]CC(=O)NC + [H],448.1
C-C,[CH]=C + [CH2]C(=O)NC,403.6
C-N,C=CC[C]=O + C[NH],402.5
C-N,C=CCC([NH])=O + [CH3],398.3
C-H,[CH2]NC(=O)CC=C + [H],387.3
C-H,C=C[CH]C(=O)NC + [H],348.3
C-C,[CH2]C=C + CN[C]=O,303.1

O=CCC(O)CS

bond,radicals formed,enthalpy of homolysis (kJ/mol)
O-H,[O]C(CS)CC=O + [H],450.7
C-O,O=CC[CH]CS + [OH],403.2
C-H,O=CCC(O)[CH]S + [H],402.5
C-H,O=C[CH]C(O)CS + [H],386.1
C-H,O=CC[C](O)CS + [H],384.0
C-H,O=[C]CC(O)CS + [H],377.2
S-H,O=CCC(O)C[S] + [H],364.3
C-C,[CH]=O + [CH2]C(O)CS,355.4
C-C,O=CC[CH]O + [CH2]S,339.0
C-C,[CH2]C=O + O[CH]CS,333.6
C-S,[CH2]C(O)CC=O + [SH],318.5

C=CCCNC(=O)CP(C)C

bond,radicals formed,enthalpy of homolysis (kJ/mol)
C-H,[CH]=CCCNC(=O)CP(C)C + [H],466.6
C-H,C=[C]CCNC(=O)CP(C)C + [H],450.2
N-H,C=CCC[N]C(=O)CP(C)C + [H],449.9
C-C,[CH]=C + [CH2]CNC(=O)CP(C)C,426.2
C-H,[CH2]P(C)CC(=O)NCCC=C + [H],411.7
C-N,C=CCC[NH] + CP(C)C[C]=O,407.7
C-N,[CH2]CC=C + CP(C)CC([NH])=O,406.7
C-H,C=CC[CH]NC(=O)CP(C)C + [H],387.4
C-H,C=CCCNC(=O)[CH]P(C)C + [H],385.5
C-H,C=C[CH]CNC(=O)CP(C)C + [H],365.6
C-C,C=CCCN[C]=O + [CH2]P(C)C,352.6
C-P,C=CCCNC(=O)C[P]C + [CH3],310.1
C-P,[CH2]C(=O)NCCC=C + C[P]C,298.8
C-C,[CH2]C=C + [CH2]NC(=O)CP(C)C,291.1

CC(=O)C1CCCC(C=O)O1

bond,radicals formed,enthalpy of homolysis (kJ/mol)
C-H,CC(=O)C1CC[CH]C(C=O)O1 + [H],420.7
C-H,CC(=O)C1[CH]CCC(C=O)O1 + [H],420.3
C-H,CC(=O)C1C[CH]CC(C=O)O1 + [H],416.3
C-H,[CH2]C(=O)C1CCCC(C=O)O1 + [H],400.1
C-H,CC(=O)C1CCCC([C]=O)O1 + [H],376.7
C-C,[CH3] + O=[C]C1CCCC(C=O)O1,359.1
C-C,C[C]=O + O=CC1CCC[CH]O1,336.2
C-C,CC(=O)C1CCC[CH]O1 + [CH]=O,334.1

CCC=CC(=O)CC(=O)OC

bond,radicals formed,enthalpy of homolysis (kJ/mol)
C-H,CCC=[C]C(=O)CC(=O)OC + [H],458.3
C-H,CC[C]=CC(=O)CC(=O)OC + [H],449.5
C-H,[CH2]CC=CC(=O)CC(=O)OC + [H],426.5
C-C,[CH2]C + [CH]=CC(=O)CC(=O)OC,424.1
C-O,CCC=CC(=O)C[C]=O + C[O],420.0
C-H,[CH2]OC(=O)CC(=O)C=CCC + [H],418.7
C-C,[CH]=CCC + COC(=O)C[C]=O,411.8
C-H,CCC=CC(=O)[CH]C(=O)OC + [H],388.1
C-O,CCC=CC(=O)CC([O])=O + [CH3],369.9
C-C,[CH2]C(=O)C=CCC + CO[C]=O,361.1
C-H,C[CH]C=CC(=O)CC(=O)OC + [H],347.2
C-C,CCC=C[C]=O + [CH2]C(=O)OC,325.7
C-C,[CH3] + [CH2]C=CC(=O)CC(=O)OC,305.6

CC(O)C(=O)OCc1ccccc1

bond,radicals formed,enthalpy of homolysis (kJ/mol)
C-H,CC(O)C(=O)OCc1[c]cccc1 + [H],475.5
C-H,CC(O)C(=O)OCc1cc[c]cc1 + [H],472.1
C-H,CC(O)C(=O)OCc1c[c]ccc1 + [H],472.0
O-H,CC([O])C(=O)OCc1ccccc1 + [H],461.3
C-H,[CH2]C(O)C(=O)OCc1ccccc1 + [H],430.4
C-C,[CH2]OC(=O)C(C)O + [c]1ccccc1,429.1
C-O,CC(O)[C]=O + [O]Cc1ccccc1,424.5
C-C,C[CH]O + O=[C]OCc1ccccc1,377.3
C-O,C[CH]C(=O)OCc1ccccc1 + [OH],375.5
C-H,CC(O)C(=O)O[CH]c1ccccc1 + [H],363.8
C-H,C[C](O)C(=O)OCc1ccccc1 + [H],344.2
C-O,CC(O)C([O])=O + [CH2]c1ccccc1,331.0
C-C,[CH3] + O=C([CH]O)OCc1ccccc1,320.2